**Calculated conformers (isolated molecules, atoms numbered as in the SMILES, hydrogens last, machine-learned potential, ±0.1 kcal/mol)**

CCO[C@H]1CCC[C@]1(O)OCCOC(F)(F)F:

conformer,shape,ΔE (kcal/mol)
1,C1-C2-O3-C4 175°; C2-O3-C4-C5 81°; C7-C8-O9-H30 152°; C7-C8-O10-C11 70°; C8-O10-C11-C12 99°; hydrogen bond O9-H···O3 1.98 Å,0.00
2,C1-C2-O3-C4 179°; C2-O3-C4-C5 154°; C7-C8-O9-H30 146°; C7-C8-O10-C11 69°; C8-O10-C11-C12 102°; hydrogen bond O9-H···O3 2.07 Å,0.17
3,C1-C2-O3-C4 -179°; C2-O3-C4-C5 85°; C7-C8-O9-H30 144°; C7-C8-O10-C11 61°; C8-O10-C11-C12 83°; hydrogen bond O9-H···O3 1.92 Å,0.28
4,C1-C2-O3-C4 175°; C2-O3-C4-C5 72°; C7-C8-O9-H30 132°; C7-C8-O10-C11 180°; C8-O10-C11-C12 -98°; hydrogen bond O9-H···O3 1.89 Å,0.36
5,C1-C2-O3-C4 177°; C2-O3-C4-C5 76°; C7-C8-O9-H30 152°; C7-C8-O10-C11 88°; C8-O10-C11-C12 -64°; hydrogen bond O9-H···O3 2.00 Å,0.51

CCO[C@H]1CCC[C@@]1(O)OCCOC(F)(F)F:

conformer,shape,ΔE (kcal/mol)
1,C1-C2-O3-C4 -180°; C2-O3-C4-C5 154°; C7-C8-O9-H30 -177°; C7-C8-O10-C11 -58°; C8-O10-C11-C12 -160°,0.00
2,C1-C2-O3-C4 176°; C2-O3-C4-C5 72°; C7-C8-O9-H30 -165°; C7-C8-O10-C11 -73°; C8-O10-C11-C12 144°,0.11
3,C1-C2-O3-C4 180°; C2-O3-C4-C5 82°; C7-C8-O9-H30 -171°; C7-C8-O10-C11 159°; C8-O10-C11-C12 82°; hydrogen bond O9-H···O13 2.00 Å,0.29
4,C1-C2-O3-C4 -178°; C2-O3-C4-C5 159°; C7-C8-O9-H30 55°; C7-C8-O10-C11 177°; C8-O10-C11-C12 151°,0.53
5,C1-C2-O3-C4 179°; C2-O3-C4-C5 156°; C7-C8-O9-H30 27°; C7-C8-O10-C11 -59°; C8-O10-C11-C12 179°,2.31

CC(=O)CNCN:

conformer,shape,ΔE (kcal/mol)
1,C1-C2-C4-N5 159°; C2-C4-N5-C6 -84°; C4-N5-C6-N7 46°; N5-C6-N7-H16 -171°,0.00
2,C1-C2-C4-N5 -172°; C2-C4-N5-C6 76°; C4-N5-C6-N7 72°; N5-C6-N7-H16 -174°,0.79
3,C1-C2-C4-N5 -170°; C2-C4-N5-C6 74°; C4-N5-C6-N7 -179°; N5-C6-N7-H16 -48°,1.09
4,C1-C2-C4-N5 165°; C2-C4-N5-C6 152°; C4-N5-C6-N7 70°; N5-C6-N7-H16 -176°,1.36
5,C1-C2-C4-N5 -171°; C2-C4-N5-C6 75°; C4-N5-C6-N7 79°; N5-C6-N7-H16 -71°,1.50

CC[C@H]1OCC[C@@H]2CCOCC[C@H]21:

conformer,shape,ΔE (kcal/mol)
1,C1-C2-C3-O4 51°; C2 on C3 axial; C8 on C7 equatorial; C12 on C13 equatorial,0.00
2,C1-C2-C3-O4 55°; C2 on C3 axial; C8 on C7 equatorial; C12 on C13 equatorial,0.83
3,C1-C2-C3-O4 66°,2.62
4,C1-C2-C3-O4 129°; C2 on C3 axial; C8 on C7 equatorial; C12 on C13 equatorial,2.66
5,C1-C2-C3-O4 68°,2.97

O=C(CF)OCCCl:

conformer,shape,ΔE (kcal/mol)
1,O1-C2-C3-F4 1°; O1-C2-O5-C6 1°; C2-O5-C6-C7 78°; O5-C6-C7-Cl8 62°,0.00
2,O1-C2-C3-F4 3°; O1-C2-O5-C6 2°; C2-O5-C6-C7 -81°; O5-C6-C7-Cl8 -174°,0.21
3,O1-C2-C3-F4 2°; O1-C2-O5-C6 1°; C2-O5-C6-C7 178°; O5-C6-C7-Cl8 -68°,0.45
4,O1-C2-C3-F4 179°; O1-C2-O5-C6 0°; C2-O5-C6-C7 -179°; O5-C6-C7-Cl8 -179°,0.51
5,O1-C2-C3-F4 1°; O1-C2-O5-C6 0°; C2-O5-C6-C7 180°; O5-C6-C7-Cl8 180°,0.67

Cc1ccc2cccc(C3CC3)c2c1:

conformer,shape,ΔE (kcal/mol)
1,C8-C9-C10-C11 -32°,0.00
2,C8-C9-C10-C11 -142°,3.81